Conformers of C=CC[C@@H]1O[C@@H]1CO, calculated (isolated molecules, atoms numbered as in the SMILES, hydrogens last, ±0.1 kcal/mol)

| conformer | shape | relative energy (kcal/mol) |
| --- | --- | --- |
| 1 | C1-C2-C3-C4 114°; C2-C3-C4-O5 152°; O5-C6-C7-O8 72°; C6-C7-O8-H18 -58° | 0.00 |
| 2 | C1-C2-C3-C4 -7°; C2-C3-C4-O5 154°; O5-C6-C7-O8 70°; C6-C7-O8-H18 -56° | 0.05 |
| 3 | C1-C2-C3-C4 -121°; C2-C3-C4-O5 -76°; O5-C6-C7-O8 73°; C6-C7-O8-H18 -58° | 0.10 |
| 4 | C1-C2-C3-C4 112°; C2-C3-C4-O5 159°; O5-C6-C7-O8 -26°; C6-C7-O8-H18 38°; hydrogen bond O8-H···O5 2.20 Å | 0.21 |
| 5 | C1-C2-C3-C4 -116°; C2-C3-C4-O5 160°; O5-C6-C7-O8 -25°; C6-C7-O8-H18 36°; hydrogen bond O8-H···O5 2.19 Å | 0.21 |